## Electron affinities of radicals (calculated, gas phase, 298.15 K, ±0.02 eV)

{"radical": "C=C(C)[CH]C(=O)ON=CC", "anion": "C=C(C)[CH-]C(=O)ON=CC", "electron_affinity_ev": 1.872}
{"radical": "CC#CC1=C[N]c2ccccc21", "anion": "CC#Cc1c[n-]c2ccccc12", "electron_affinity_ev": 2.481}
{"radical": "[NH]c1cccc(NC2CCC(NC(=O)c3ccccc3)SC2)c1", "anion": "[NH-]c1cccc(NC2CCC(NC(=O)c3ccccc3)SC2)c1", "electron_affinity_ev": 1.740}
{"radical": "Nc1cccc([N]C2CCC(NC(=O)c3ccccc3)SC2)c1", "anion": "Nc1cccc([N-]C2CCC(NC(=O)c3ccccc3)SC2)c1", "electron_affinity_ev": 2.005}
{"radical": "Nc1cccc(NC2CCC([N]C(=O)c3ccccc3)SC2)c1", "anion": "Nc1cccc(NC2CCC([N-]C(=O)c3ccccc3)SC2)c1", "electron_affinity_ev": 3.275}
{"radical": "[CH2]S(=O)C(C=O)CCO", "anion": "[CH2-]S(=O)C(C=O)CCO", "electron_affinity_ev": 2.398}
{"radical": "CS(=O)[C](C=O)CCO", "anion": "CS(=O)[C-](C=O)CCO", "electron_affinity_ev": 3.008}
{"radical": "[CH2]C(=O)Oc1ccc(F)nn1", "anion": "[CH2-]C(=O)Oc1ccc(F)nn1", "electron_affinity_ev": 2.642}
{"radical": "O=C([CH]C1CC1)NCc1ccccc1", "anion": "O=C([CH-]C1CC1)NCc1ccccc1", "electron_affinity_ev": 1.498}
{"radical": "O=C(CC1CC1)[N]Cc1ccccc1", "anion": "O=C(CC1CC1)[N-]Cc1ccccc1", "electron_affinity_ev": 2.865}